Computed enthalpies of isomers of C9H18O (gas phase, 298.15 K, ±0.8 kJ/mol)

isomer: ΔH relative to the lowest isomer listed (kJ/mol)
- C[C@@H]1CO[C@@H](C(C)(C)C)C1: 0
- C[C@@H]1CO[C@H](C(C)(C)C)C1: 0